**Computed bond lengths and angles of C=C[C@@H](OC(=O)CC(C)C)[Si](C)(C)C (gas phase, atoms numbered as in the SMILES, hydrogens last)**

bond: length (Å)
- C1=C2: 1.333
- C2-C3: 1.489
- C3-O4: 1.449
- O4-C5: 1.345
- C5=O6: 1.205
- C5-C7: 1.507
- C7-C8: 1.524
- C8-C9: 1.523
- C8-C10: 1.523
- C3-Si11: 1.907
- Si11-C12: 1.863
- Si11-C13: 1.864
- Si11-C14: 1.867

angle: value (degrees)
- C1-C2-C3: 126.2
- C2-C3-O4: 109.4
- C2-C3-Si11: 112.6
- O4-C3-Si11: 107.8
- C3-O4-C5: 116.7
- O4-C5-O6: 124.1
- O4-C5-C7: 110.9
- O6-C5-C7: 125.0
- C5-C7-C8: 113.3
- C7-C8-C9: 109.8
- C7-C8-C10: 110.9
- C9-C8-C10: 110.9
- C3-Si11-C12: 108.1
- C3-Si11-C13: 108.1